Calculated conformers (isolated molecules, atoms numbered as in the SMILES, hydrogens last, ±0.4 kJ/mol)

CN(C)[C@@H]1CCNS1

| conformer | shape | relative energy (kJ/mol) |
| --- | --- | --- |
| 1 | C1-N2-C4-C5 67° | 0.0 |
| 2 | C1-N2-C4-C5 56° | 1.3 |
| 3 | C1-N2-C4-C5 177° | 6.7 |
| 4 | C1-N2-C4-C5 49° | 8.3 |
| 5 | C1-N2-C4-C5 169° | 11.6 |

CN(C)c1nc(C=O)cs1

| conformer | shape | relative energy (kJ/mol) |
| --- | --- | --- |
| 1 | C1-N2-C4-N5 -162°; N5-C6-C7-O8 -180° | 0.0 |
| 2 | C1-N2-C4-N5 16°; N5-C6-C7-O8 0° | 6.9 |

COC(=O)[C@@H]1[C@@H]2OCCC[C@@H]2[C@@H](NN)CC[C@H]1[N+](=O)[O-]

| conformer | shape | relative energy (kJ/mol) |
| --- | --- | --- |
| 1 | C1-O2-C3-O4 0°; O2-C3-C5-C6 -63°; C11-C12-N13-N14 -169°; C12-N13-N14-H35 151°; C16-C17-N18-O19 103°; C5 on C6 equatorial; C12 on C11 axial | 0.0 |
| 2 | C1-O2-C3-O4 -2°; O2-C3-C5-C6 143°; C11-C12-N13-N14 -159°; C12-N13-N14-H35 29°; C16-C17-N18-O19 -84°; C5 on C6 equatorial; C12 on C11 axial | 1.4 |
| 3 | C1-O2-C3-O4 0°; O2-C3-C5-C6 -63°; C11-C12-N13-N14 -166°; C12-N13-N14-H35 -32°; C16-C17-N18-O19 105°; C5 on C6 equatorial; C12 on C11 axial | 1.8 |
| 4 | C1-O2-C3-O4 -2°; O2-C3-C5-C6 142°; C11-C12-N13-N14 -161°; C12-N13-N14-H35 -152°; C16-C17-N18-O19 93°; C5 on C6 equatorial; C12 on C11 axial | 2.6 |
| 5 | C1-O2-C3-O4 -2°; O2-C3-C5-C6 144°; C11-C12-N13-N14 57°; C12-N13-N14-H35 147°; C16-C17-N18-O19 -84°; C5 on C6 equatorial; C12 on C11 axial | 4.7 |

COC(=O)[C@@H]1[C@@H]2OCCC[C@@H]2[C@H](NN)CC[C@@H]1[N+](=O)[O-]

| conformer | shape | relative energy (kJ/mol) |
| --- | --- | --- |
| 1 | C1-O2-C3-O4 7°; O2-C3-C5-C6 -179°; C11-C12-N13-N14 69°; C12-N13-N14-H35 -87°; C16-C17-N18-O19 176° | 0.0 |
| 2 | C1-O2-C3-O4 -6°; O2-C3-C5-C6 5°; C11-C12-N13-N14 164°; C12-N13-N14-H35 32°; C16-C17-N18-O19 -180°; C5 on C6 equatorial; C12 on C11 axial | 0.8 |
| 3 | C1-O2-C3-O4 7°; O2-C3-C5-C6 -180°; C11-C12-N13-N14 71°; C12-N13-N14-H35 -88°; C16-C17-N18-O19 4°; C5 on C6 equatorial; C12 on C11 axial | 4.5 |
| 4 | C1-O2-C3-O4 -6°; O2-C3-C5-C6 6°; C11-C12-N13-N14 164°; C12-N13-N14-H35 -86°; C16-C17-N18-O19 -1° | 6.0 |
| 5 | C1-O2-C3-O4 -6°; O2-C3-C5-C6 6°; C11-C12-N13-N14 54°; C12-N13-N14-H35 85°; C16-C17-N18-O19 -1° | 7.2 |